## Conformers of C=CC[C@@H](F)CCc1ccccc1, computed (gas phase, atoms numbered as in the SMILES, hydrogens last, ±0.4 kJ/mol)

{"conformer": "1", "shape": "C1-C2-C3-C4 120°; C2-C3-C4-F5 60°; C3-C4-C6-C7 -179°; C4-C6-C7-C8 -62°; C6-C7-C8-C9 100°", "relative_energy_kj_per_mol": 0.0}
{"conformer": "2", "shape": "C1-C2-C3-C4 -121°; C2-C3-C4-F5 -64°; C3-C4-C6-C7 179°; C4-C6-C7-C8 -64°; C6-C7-C8-C9 103°", "relative_energy_kj_per_mol": 0.7}
{"conformer": "3", "shape": "C1-C2-C3-C4 121°; C2-C3-C4-F5 61°; C3-C4-C6-C7 -179°; C4-C6-C7-C8 -178°; C6-C7-C8-C9 -88°", "relative_energy_kj_per_mol": 2.4}
{"conformer": "4", "shape": "C1-C2-C3-C4 119°; C2-C3-C4-F5 170°; C3-C4-C6-C7 179°; C4-C6-C7-C8 -180°; C6-C7-C8-C9 91°", "relative_energy_kj_per_mol": 2.6}
{"conformer": "5", "shape": "C1-C2-C3-C4 120°; C2-C3-C4-F5 177°; C3-C4-C6-C7 -57°; C4-C6-C7-C8 -177°; C6-C7-C8-C9 91°", "relative_energy_kj_per_mol": 3.5}